Calculated positions (Å), relaxed molecules. Atoms in no particular order

23
C8H9F5O
C -2.118 -1.291 2.573
C 0.588 0.954 0.941
H -0.732 0.085 -1.028
F 0.043 -1.359 -3.084
C -0.545 0.434 1.769
C 0.347 0.036 -1.218
F -2.609 -0.341 3.374
C 0.620 -1.313 -1.857
C 1.834 1.908 -1.949
H 0.140 1.283 -3.020
H 1.686 -1.514 -1.955
H 2.465 1.770 -1.082
H -0.997 1.144 2.452
H 1.428 1.196 1.593
H 0.287 1.884 0.449
O 1.071 0.025 -0.008
F 0.062 -2.303 -1.119
F -1.733 -2.308 3.356
F -3.135 -1.743 1.826
H -0.569 -1.557 1.060
H 2.100 2.684 -2.650
C -0.994 -0.815 1.721
C 0.762 1.145 -2.146

Bonds of each atom but hydrogen, with their lengths:
C1: F7 1.336, F18 1.340, F19 1.340, C22 1.489
C2: C5 1.497, H14 1.091, H15 1.094, O16 1.413
F4: C8 1.357
C5: C2 1.497, H13 1.084, C22 1.328
C6: H3 1.097, C8 1.517, O16 1.410, C23 1.504
F7: C1 1.336
C8: F4 1.357, C6 1.517, H11 1.089, F17 1.355
C9: H12 1.081, H21 1.079, C23 1.330
O16: C2 1.413, C6 1.410
F17: C8 1.355
F18: C1 1.340
F19: C1 1.340
C22: C1 1.489, C5 1.328, H20 1.081
C23: C6 1.504, C9 1.330, H10 1.082

Double bonds: C5=C22, C9=C23

SMILES: C=C[C@H](OC/C=C/C(F)(F)F)C(F)F

Atoms in the order of the SMILES: C9, C23, C6, O16, C2, C5, C22, C1, F7, F18, F19, C8, F17, F4

15
C5H9Cl
H 0.972 -1.497 0.661
H 1.249 2.028 -0.498
C -0.001 -1.028 0.752
H -1.387 0.312 -0.044
H 1.226 2.036 -2.263
C 0.666 1.749 -1.375
Cl 0.005 -0.903 3.459
C 0.374 0.250 -1.373
C -0.415 -0.159 -0.170
H -0.259 2.323 -1.358
H -1.783 -0.909 1.928
C -0.815 -1.401 1.937
H -0.186 -0.006 -2.275
H 1.306 -0.316 -1.403
H -0.952 -2.475 2.021

Bonds of each atom but hydrogen, with their lengths:
C3: H1 1.084, C9 1.333, C12 1.485
C6: H2 1.089, H5 1.088, C8 1.527, H10 1.089
Cl7: C12 1.799
C8: C6 1.527, C9 1.496, H13 1.092, H14 1.091
C9: C3 1.333, H4 1.087, C8 1.496
C12: C3 1.485, Cl7 1.799, H11 1.086, H15 1.086

Double bond: C3=C9

SMILES: CC/C=C/CCl

Atoms in the order of the SMILES: C6, C8, C9, C3, C12, Cl7